# Isomers of C12H16ClN, calculated (isolated molecules, 298.15 K, ±3 kJ/mol)

isomer: ΔH relative to the lowest isomer listed (kJ/mol)
Cl[C@@H](CCc1ccncc1)C1CCC1: 39
C=CCCC[C@@H](Cl)c1ccc(N)cc1: 7
CC(C)(C)/C=N/Cc1ccc(Cl)cc1: 5
C=CC[C@@H](Cl)CCc1ccc(N)cc1: 0